# Proton affinities, calculated (gas phase, 298.15 K, ±0.02 eV)

## Cc1ccc(CC(=O)c2ccco2)cc1

| ion formed | atom | proton affinity (eV) |
| --- | --- | --- |
| Cc1ccc(CC(=[OH+])c2ccco2)cc1 | O | 9.339 |

## CSc1nc2ccc(S)cc2[nH]1

| ion formed | atom | proton affinity (eV) |
| --- | --- | --- |
| CSc1[nH]c2cc(S)ccc2[nH+]1 | N | 9.897 |
| CSc1nc2ccc([SH2+])cc2[nH]1 | S | 8.482 |
| C[SH+]c1nc2ccc(S)cc2[nH]1 | S | 8.335 |

## CCN1CC(OC(C)=O)CC1=O

| ion formed | atom | proton affinity (eV) |
| --- | --- | --- |
| CCN1CC(OC(C)=O)CC1=[OH+] | O | 9.502 |
| CCN1CC(OC(C)=[OH+])CC1=O | O | 8.478 |
| CCN1CC([OH+]C(C)=O)CC1=O | O | 7.756 |

## CS(=O)(=O)CC1CCC1

| ion formed | atom | proton affinity (eV) |
| --- | --- | --- |
| CS(=O)(=[OH+])CC1CCC1 | O | 8.566 |

## C=CCCOC(=O)COC

| ion formed | atom | proton affinity (eV) |
| --- | --- | --- |
| C=CCCOC(=[OH+])COC | O | 9.038 |
| C=CCCOC(=O)C[OH+]C | O | 8.743 |
| C=CCC[OH+]C(=O)COC | O | 8.327 |

## Cc1ccc(CC(O)C(O)CN)cc1

| ion formed | atom | proton affinity (eV) |
| --- | --- | --- |
| Cc1ccc(CC(O)C(O)C[NH3+])cc1 | N | 10.042 |